# Bond lengths and angles, computed (isolated molecules, atoms numbered as in the SMILES, hydrogens last)

## O=C(O)[C@H](CB(O)O)c1ccco1

bond: length (Å)
O1=C2: 1.211
C2-O3: 1.334
C2-C4: 1.516
C4-C5: 1.546
C5-B6: 1.587
B6-O7: 1.365
B6-O8: 1.355
C4-C9: 1.488
C9:C10: 1.357
C10:C11: 1.433
C11:C12: 1.354
C12:O13: 1.360
O13:C9: 1.360

angle: value (degrees)
O1-C2-O3: 121.9
O1-C2-C4: 123.7
O3-C2-C4: 114.4
C2-C4-C5: 110.1
C2-C4-C9: 113.2
C5-C4-C9: 112.3
C4-C5-B6: 117.8
C5-B6-O7: 115.7
C5-B6-O8: 125.8
O7-B6-O8: 118.5
C4-C9-C10: 132.4
C4-C9-O13: 117.4
C10-C9-O13: 110.2
C9-C10-C11: 106.3

## N#CC[P@H]CC=O

bond: length (Å)
N1#C2: 1.158
C2-C3: 1.453
C3-P4: 1.865
P4-C5: 1.849
C5-C6: 1.501
C6=O7: 1.208

angle: value (degrees)
N1-C2-C3: 175.8
C2-C3-P4: 113.2
C3-P4-C5: 100.3
P4-C5-C6: 111.5
C5-C6-O7: 123.4

## Nc1ccc(CC[C@H](Br)C2CC2)cc1

bond: length (Å)
N1-C2: 1.399
C2:C3: 1.395
C3:C4: 1.390
C4:C5: 1.394
C5-C6: 1.504
C6-C7: 1.530
C7-C8: 1.516
C8-Br9: 1.974
C8-C10: 1.493
C10-C11: 1.496
C11-C12: 1.504
C5:C13: 1.395
C13:C14: 1.388
C14:C2: 1.396
C12-C10: 1.507

angle: value (degrees)
N1-C2-C3: 120.8
N1-C2-C14: 120.6
C3-C2-C14: 118.5
C2-C3-C4: 120.5
C3-C4-C5: 121.4
C4-C5-C6: 121.4
C4-C5-C13: 117.6
C6-C5-C13: 120.9
C5-C6-C7: 112.3
C6-C7-C8: 114.5
C7-C8-Br9: 109.7
C7-C8-C10: 113.4
Br9-C8-C10: 109.0
C8-C10-C11: 119.2